Bond lengths and angles, calculated (gas phase, atoms numbered as in the SMILES, hydrogens last)

N#C[C@@H]1CC[C@@H](C(=O)c2cccnn2)[C@@H]2SCCC[C@@H]21:

bond: length (Å)
N1#C2: 1.157
C2-C3: 1.465
C3-C4: 1.533
C4-C5: 1.522
C5-C6: 1.530
C6-C7: 1.514
C7=O8: 1.214
C7-C9: 1.502
C9:C10: 1.397
C10:C11: 1.373
C11:C12: 1.396
C12:N13: 1.330
N13:N14: 1.332
C6-C15: 1.536
C15-S16: 1.815
S16-C17: 1.809
C17-C18: 1.520
C18-C19: 1.525
C19-C20: 1.530
C20-C3: 1.544
N14:C9: 1.331
C20-C15: 1.532

angle: value (degrees)
N1-C2-C3: 178.9
C2-C3-C4: 110.8
C2-C3-C20: 110.9
C4-C3-C20: 112.5
C3-C4-C5: 110.2
C4-C5-C6: 111.3
C5-C6-C7: 110.2
C5-C6-C15: 109.9
C7-C6-C15: 108.3
C6-C7-O8: 121.5
C6-C7-C9: 119.3
O8-C7-C9: 119.2
C7-C9-C10: 119.4
C7-C9-N14: 117.1

N#C[C@@H]1CC[C@@H](C(F)F)C[C@@H](C(=O)c2ccco2)[C@@H]1B(O)O:

bond: length (Å)
N1#C2: 1.157
C2-C3: 1.469
C3-C4: 1.538
C4-C5: 1.526
C5-C6: 1.534
C6-C7: 1.510
C7-F8: 1.361
C7-F9: 1.360
C6-C10: 1.531
C10-C11: 1.541
C11-C12: 1.521
C12=O13: 1.217
C12-C14: 1.466
C14:C15: 1.363
C15:C16: 1.423
C16:C17: 1.360
C17:O18: 1.352
C11-C19: 1.528
C19-B20: 1.586
B20-O21: 1.365
B20-O22: 1.362
C19-C3: 1.546
O18:C14: 1.365

angle: value (degrees)
N1-C2-C3: 178.6
C2-C3-C4: 111.4
C2-C3-C19: 111.2
C4-C3-C19: 114.4
C3-C4-C5: 116.6
C4-C5-C6: 115.9
C5-C6-C7: 108.5
C5-C6-C10: 114.6
C7-C6-C10: 109.7
C6-C7-F8: 110.7
C6-C7-F9: 110.4
F8-C7-F9: 106.6
C6-C10-C11: 113.0
C10-C11-C12: 106.4

N#C[C@@H]1CC[C@H](C(F)F)C[C@@H](C(=O)c2ccco2)[C@@H]1B(O)O:

bond: length (Å)
N1#C2: 1.157
C2-C3: 1.468
C3-C4: 1.537
C4-C5: 1.522
C5-C6: 1.529
C6-C7: 1.510
C7-F8: 1.361
C7-F9: 1.363
C6-C10: 1.532
C10-C11: 1.543
C11-C12: 1.520
C12=O13: 1.218
C12-C14: 1.466
C14:C15: 1.363
C15:C16: 1.423
C16:C17: 1.360
C17:O18: 1.352
C11-C19: 1.535
C19-B20: 1.583
B20-O21: 1.364
B20-O22: 1.365
C19-C3: 1.545
O18:C14: 1.365

angle: value (degrees)
N1-C2-C3: 178.9
C2-C3-C4: 111.8
C2-C3-C19: 111.4
C4-C3-C19: 114.3
C3-C4-C5: 117.2
C4-C5-C6: 114.4
C5-C6-C7: 110.6
C5-C6-C10: 111.9
C7-C6-C10: 109.0
C6-C7-F8: 110.9
C6-C7-F9: 110.7
F8-C7-F9: 106.7
C6-C10-C11: 114.8
C10-C11-C12: 106.6